Calculated proton affinities (isolated molecules, 298.15 K, ±0.5 kcal/mol):

Nc1cnc(N)nc1:

ion formed,atom,proton affinity (kcal/mol)
Nc1cnc(N)[nH+]c1,N,223.5
Nc1cnc([NH3+])nc1,N,212.2
Nc1ncc([NH3+])cn1,N,207.1

Nc1cnc(S)nc1:

ion formed,atom,proton affinity (kcal/mol)
Nc1cnc(S)[nH+]c1,N,218.5
[NH3+]c1cnc(S)nc1,N,198.4

Nc1cnc([N+](=O)[O-])nc1:

ion formed,atom,proton affinity (kcal/mol)
Nc1cnc([N+](=O)[O-])[nH+]c1,N,208.0
[NH3+]c1cnc([N+](=O)[O-])nc1,N,184.0

Nc1cncnc1:

ion formed,atom,proton affinity (kcal/mol)
Nc1cnc[nH+]c1,N,218.9
[NH3+]c1cncnc1,N,196.1

Nc1ncc(-c2ccccc2)cn1:

ion formed,atom,proton affinity (kcal/mol)
Nc1ncc(-c2ccccc2)c[nH+]1,N,222.3
[NH3+]c1ncc(-c2ccccc2)cn1,N,207.2

Nc1ncc(C(=O)O)cn1:

ion formed,atom,proton affinity (kcal/mol)
Nc1ncc(C(=O)O)c[nH+]1,N,213.6
Nc1ncc(C(O)=[OH+])cn1,O,198.5
[NH3+]c1ncc(C(=O)O)cn1,N,197.7